# Tautomers (computed, isolated molecules, 298.15 K, from a machine-learned potential, ±0.4 kcal/mol)

| tautomer A | tautomer B | ΔH (A to B) (kcal/mol) | ΔG (A to B) (kcal/mol) |
| --- | --- | --- | --- |
| c1[nH]nc2c1CCCN2 | C1=C2CCCN=C2NN1 | 19.9 | 19.9 |
| c1[nH]nc2c1CCCN2 | c1n[nH]c2c1CCCN2 | 2.6 | 2.5 |
| c1[nH]nc2c1CCCN2 | C1=NNC2=NCCCC12 | 16.2 | 15.6 |
| c1[nH]nc2c1CCCN2 | C1=NN=C2NCCCC12 | 16.6 | 16.7 |
| COCCC(=O)CC(O)Cl | COCCC(O)=CC(O)Cl | 10.0 | 10.1 |
| COCCC(=O)CC(O)Cl | COCC=C(O)CC(O)Cl | 9.5 | 9.8 |